## Conformers (calculated, gas phase, atoms numbered as in the SMILES, hydrogens last, ±0.004 eV)

### C#CCCOCC

| conformer | shape | relative energy (eV) |
| --- | --- | --- |
| 1 | C2-C3-C4-O5 180°; C3-C4-O5-C6 180°; C4-O5-C6-C7 -180° | 0.000 |
| 2 | C2-C3-C4-O5 68°; C3-C4-O5-C6 -175°; C4-O5-C6-C7 -179° | 0.041 |
| 3 | C2-C3-C4-O5 -177°; C3-C4-O5-C6 -81°; C4-O5-C6-C7 -179° | 0.052 |
| 4 | C2-C3-C4-O5 -180°; C3-C4-O5-C6 172°; C4-O5-C6-C7 73° | 0.052 |
| 5 | C2-C3-C4-O5 -56°; C3-C4-O5-C6 -66°; C4-O5-C6-C7 -171° | 0.083 |

### C#CCCOCC(=C)C

| conformer | shape | relative energy (eV) |
| --- | --- | --- |
| 1 | C2-C3-C4-O5 180°; C3-C4-O5-C6 178°; C4-O5-C6-C7 67°; O5-C6-C7-C8 -127° | 0.000 |
| 2 | C2-C3-C4-O5 68°; C3-C4-O5-C6 -172°; C4-O5-C6-C7 68°; O5-C6-C7-C8 -129° | 0.014 |
| 3 | C2-C3-C4-O5 180°; C3-C4-O5-C6 -180°; C4-O5-C6-C7 177°; O5-C6-C7-C8 126° | 0.021 |
| 4 | C2-C3-C4-O5 180°; C3-C4-O5-C6 180°; C4-O5-C6-C7 179°; O5-C6-C7-C8 0° | 0.023 |
| 5 | C2-C3-C4-O5 -178°; C3-C4-O5-C6 -174°; C4-O5-C6-C7 82°; O5-C6-C7-C8 9° | 0.035 |

### C#CCCOCC(=O)O

| conformer | shape | relative energy (eV) |
| --- | --- | --- |
| 1 | C2-C3-C4-O5 178°; C3-C4-O5-C6 180°; C4-O5-C6-C7 -76°; O5-C6-C7-O8 0°; C6-C7-O9-H17 179° | 0.000 |
| 2 | C2-C3-C4-O5 61°; C3-C4-O5-C6 -173°; C4-O5-C6-C7 160°; O5-C6-C7-O8 170°; C6-C7-O9-H17 2°; hydrogen bond O9-H···O5 1.92 Å | 0.023 |
| 3 | C2-C3-C4-O5 -67°; C3-C4-O5-C6 172°; C4-O5-C6-C7 74°; O5-C6-C7-O8 -2°; C6-C7-O9-H17 -180° | 0.028 |
| 4 | C2-C3-C4-O5 180°; C3-C4-O5-C6 -179°; C4-O5-C6-C7 75°; O5-C6-C7-O8 -167°; C6-C7-O9-H17 178° | 0.041 |
| 5 | C2-C3-C4-O5 -179°; C3-C4-O5-C6 -86°; C4-O5-C6-C7 -77°; O5-C6-C7-O8 4°; C6-C7-O9-H17 180° | 0.057 |

### C#CCCOCC(N)=O

| conformer | shape | relative energy (eV) |
| --- | --- | --- |
| 1 | C2-C3-C4-O5 65°; C3-C4-O5-C6 -168°; C4-O5-C6-C7 82°; O5-C6-C7-N8 15°; C6-C7-N8-H17 -3° | 0.000 |
| 2 | C2-C3-C4-O5 -64°; C3-C4-O5-C6 179°; C4-O5-C6-C7 -173°; O5-C6-C7-N8 6°; C6-C7-N8-H17 0° | 0.040 |
| 3 | C2-C3-C4-O5 -180°; C3-C4-O5-C6 179°; C4-O5-C6-C7 -82°; O5-C6-C7-N8 -17°; C6-C7-N8-H17 -6° | 0.057 |
| 4 | C2-C3-C4-O5 64°; C3-C4-O5-C6 78°; C4-O5-C6-C7 -101°; O5-C6-C7-N8 -13°; C6-C7-N8-H17 177° | 0.067 |
| 5 | C2-C3-C4-O5 -176°; C3-C4-O5-C6 -74°; C4-O5-C6-C7 -168°; O5-C6-C7-N8 4°; C6-C7-N8-H17 -179° | 0.070 |

### C#CCCOCC=O

| conformer | shape | relative energy (eV) |
| --- | --- | --- |
| 1 | C2-C3-C4-O5 -179°; C3-C4-O5-C6 -180°; C4-O5-C6-C7 -179°; O5-C6-C7-O8 -179° | 0.000 |
| 2 | C2-C3-C4-O5 -177°; C3-C4-O5-C6 180°; C4-O5-C6-C7 75°; O5-C6-C7-O8 -3° | 0.017 |
| 3 | C2-C3-C4-O5 180°; C3-C4-O5-C6 -179°; C4-O5-C6-C7 75°; O5-C6-C7-O8 -161° | 0.022 |
| 4 | C2-C3-C4-O5 67°; C3-C4-O5-C6 -178°; C4-O5-C6-C7 178°; O5-C6-C7-O8 174° | 0.032 |
| 5 | C2-C3-C4-O5 67°; C3-C4-O5-C6 -104°; C4-O5-C6-C7 -72°; O5-C6-C7-O8 5° | 0.058 |

### C#CCCOCCC#N

| conformer | shape | relative energy (eV) |
| --- | --- | --- |
| 1 | C2-C3-C4-O5 -67°; C3-C4-O5-C6 175°; C4-O5-C6-C7 -180°; O5-C6-C7-C8 -180° | 0.000 |
| 2 | C2-C3-C4-O5 68°; C3-C4-O5-C6 -175°; C4-O5-C6-C7 -174°; O5-C6-C7-C8 66° | 0.016 |
| 3 | C2-C3-C4-O5 -178°; C3-C4-O5-C6 -81°; C4-O5-C6-C7 -179°; O5-C6-C7-C8 180° | 0.021 |
| 4 | C2-C3-C4-O5 -180°; C3-C4-O5-C6 -85°; C4-O5-C6-C7 171°; O5-C6-C7-C8 -67° | 0.032 |
| 5 | C2-C3-C4-O5 176°; C3-C4-O5-C6 76°; C4-O5-C6-C7 169°; O5-C6-C7-C8 -65° | 0.041 |